# Conformers of N#C[C@](N)(CC1CC1)c1ccncc1, computed (gas phase, atoms numbered as in the SMILES, hydrogens last, ±0.4 kJ/mol)

conformer: shape, ΔE (kJ/mol)
- 1: C2-C3-N4-H15 60°; C2-C3-C5-C6 -59°; C3-C5-C6-C7 -157°; C2-C3-C9-C10 -165°, 0.0
- 2: C2-C3-N4-H15 58°; C2-C3-C5-C6 -62°; C3-C5-C6-C7 86°; C2-C3-C9-C10 -165°, 0.8
- 3: C2-C3-N4-H15 -56°; C2-C3-C5-C6 65°; C3-C5-C6-C7 -153°; C2-C3-C9-C10 -160°, 2.2
- 4: C2-C3-N4-H15 -59°; C2-C3-C5-C6 -177°; C3-C5-C6-C7 91°; C2-C3-C9-C10 36°, 3.7
- 5: C2-C3-N4-H15 56°; C2-C3-C5-C6 -178°; C3-C5-C6-C7 -159°; C2-C3-C9-C10 -150°, 8.2